Computed positions (bohr) and forces (hartree/bohr, ±0.00018), one bond to hydrogen stretched or pressed. Atoms in the order of the SMILES, hydrogens last

molecule	bond	relaxed length (bohr)	length (bohr)	force on H, away from its neighbour (hartree/bohr)	energy above the relaxed shape (hartree)
ClCBCOc1ccccc1	C8–H18	2.043	2.657	-0.0924	0.0383
CC(=O)O/C=C\C(=O)OCCl	C1–H13	2.057	2.261	-0.0524	0.0060
C(/C=C/c1ccncc1)=N/C1CCC1	C5–H18	2.041	2.247	-0.0545	0.0062

ClCBCOc1ccccc1

atom x y z Fx Fy Fz
Cl1 1.407 7.399 -0.600 0.0000 0.0001 0.0000
C2 -0.824 6.092 -2.888 0.0002 -0.0005 -0.0001
B3 -2.379 5.165 -0.571 -0.0002 0.0001 0.0002
C4 -1.970 2.470 0.584 -0.0007 0.0004 -0.0002
O5 -0.073 1.118 -0.751 0.0000 -0.0008 0.0006
C6 0.482 -1.265 0.043 0.0012 -0.0010 -0.0009
C7 -0.721 -2.488 2.037 -0.0041 -0.0018 0.0054
C8 0.004 -4.943 2.668 -0.0367 -0.0359 0.0600
C9 1.897 -6.174 1.344 -0.0018 -0.0059 0.0054
C10 3.091 -4.929 -0.648 -0.0009 0.0021 0.0001
C11 2.395 -2.493 -1.298 0.0000 0.0003 -0.0003
H12 0.202 4.702 -3.986 -0.0001 0.0002 0.0001
H13 -1.514 7.654 -4.012 0.0000 0.0002 -0.0001
H14 -3.909 6.521 0.362 0.0001 -0.0002 0.0000
H15 -1.498 2.599 2.595 0.0002 0.0000 0.0001
H16 -3.783 1.457 0.483 0.0002 0.0001 0.0000
H17 -2.197 -1.569 3.098 0.0000 0.0002 -0.0003
H18 -1.221 -6.165 4.684 0.0427 0.0425 -0.0701
H19 2.445 -8.074 1.851 0.0001 0.0004 -0.0004
H20 4.576 -5.862 -1.696 -0.0003 -0.0004 0.0004
H21 3.304 -1.499 -2.832 0.0000 0.0000 0.0000

CC(=O)O/C=C\C(=O)OCCl

atom x y z Fx Fy Fz
C1 -5.342 0.280 2.150 0.0051 0.0428 -0.0186
C2 -4.244 -1.633 0.389 0.0009 0.0036 0.0000
O3 -5.304 -3.401 -0.534 -0.0009 -0.0010 -0.0003
O4 -1.741 -1.074 -0.048 0.0005 -0.0005 -0.0002
C5 -0.474 -2.646 -1.635 0.0004 -0.0002 -0.0001
C6 1.952 -2.330 -2.266 -0.0008 0.0001 0.0002
C7 3.719 -0.342 -1.482 0.0004 0.0000 0.0002
O8 5.833 -0.156 -2.299 -0.0003 0.0000 0.0000
O9 2.750 1.259 0.284 0.0000 0.0001 -0.0002
C10 4.350 3.249 0.985 -0.0001 0.0002 0.0004
Cl11 4.044 5.848 -1.126 -0.0001 0.0000 -0.0001
H12 -7.333 -0.116 2.430 0.0002 0.0015 -0.0006
H13 -5.059 2.351 1.287 -0.0064 -0.0481 0.0199
H14 -4.339 0.211 3.942 0.0006 0.0017 -0.0003
H15 -1.583 -4.192 -2.376 0.0002 0.0002 0.0001
H16 2.754 -3.681 -3.562 0.0002 -0.0002 -0.0001
H17 6.314 2.675 0.956 0.0000 0.0000 0.0000
H18 3.727 3.884 2.827 0.0001 -0.0002 -0.0002

C(/C=C/c1ccncc1)=N/C1CCC1

atom x y z Fx Fy Fz
C1 1.029 -0.388 -3.655 0.0000 0.0004 0.0000
C2 0.414 0.910 -1.299 0.0005 0.0006 -0.0004
C3 1.129 3.318 -0.929 0.0001 -0.0001 -0.0005
C4 0.657 4.844 1.326 -0.0007 -0.0028 -0.0001
C5 -0.585 3.936 3.472 -0.0168 -0.0469 0.0026
C6 -0.943 5.537 5.514 -0.0012 -0.0022 0.0013
N7 -0.166 7.942 5.586 0.0004 0.0002 -0.0010
C8 1.020 8.802 3.534 -0.0001 -0.0001 0.0003
C9 1.470 7.350 1.394 -0.0001 0.0005 0.0005
N10 0.487 -2.654 -4.288 -0.0002 -0.0006 -0.0001
C11 -0.907 -4.215 -2.529 0.0002 0.0004 0.0002
C12 -1.632 -6.875 -3.447 0.0003 -0.0003 -0.0001
C13 -1.040 -7.869 -0.765 -0.0004 -0.0004 -0.0002
C14 0.579 -5.480 -0.347 0.0003 0.0005 -0.0002
H15 2.091 0.724 -5.023 0.0000 -0.0001 0.0000
H16 -0.608 -0.111 0.144 -0.0002 -0.0003 0.0001
H17 2.159 4.260 -2.434 -0.0001 -0.0001 0.0002
H18 -1.338 1.822 3.584 0.0182 0.0513 -0.0025
H19 -1.902 4.860 7.189 0.0001 0.0000 -0.0002
H20 1.642 10.750 3.605 0.0000 -0.0001 0.0000
H21 2.442 8.165 -0.208 0.0001 -0.0002 -0.0001
H22 -2.571 -3.235 -1.793 -0.0001 0.0001 0.0000
H23 -3.521 -7.153 -4.207 0.0001 0.0000 0.0000
H24 -0.232 -7.521 -4.810 -0.0003 0.0000 0.0002
H25 -2.712 -7.864 0.434 0.0001 0.0001 -0.0001
H26 -0.107 -9.690 -0.608 0.0001 -0.0001 0.0001
H27 2.530 -5.787 -0.932 -0.0002 0.0000 0.0000
H28 0.554 -4.568 1.497 0.0000 -0.0001 0.0000